# Computed proton affinities (isolated molecules, 298.15 K, from a machine-learned potential, ±2 kJ/mol)

## C#Cc1cc(C)cc(C(=O)O)c1

{"ion_formed": "C#Cc1cc(C)cc(C(O)=[OH+])c1", "atom": "O", "proton_affinity_kj_per_mol": 827.1}

## COC1CCCC1S(C)(=O)=O

{"ion_formed": "COC1CCCC1S(C)(=O)=[OH+]", "atom": "O", "proton_affinity_kj_per_mol": 868.7}
{"ion_formed": "C[OH+]C1CCCC1S(C)(=O)=O", "atom": "O", "proton_affinity_kj_per_mol": 865.5}

## OC1CC1c1ccc(Cl)cc1

{"ion_formed": "[OH2+]C1CC1c1ccc(Cl)cc1", "atom": "O", "proton_affinity_kj_per_mol": 791.5}